Bond strengths, calculated (gas phase, 298.15 K, machine-learned potential, ±0.6 kcal/mol)

CC(C)c1cccc2ccc(Cl)cc12

| bond | radicals formed | bond dissociation enthalpy (kcal/mol) |
| --- | --- | --- |
| C-H | CC(C)c1cccc2c[c]c(Cl)cc12 + hydrogen atom, [H] | 114.6 |
| C-H | CC(C)c1cc[c]c2ccc(Cl)cc12 + hydrogen atom, [H] | 113.4 |
| C-H | CC(C)c1cccc2[c]cc(Cl)cc12 + hydrogen atom, [H] | 113.1 |
| C-H | CC(C)c1cccc2ccc(Cl)[c]c12 + hydrogen atom, [H] | 113.0 |
| C-H | CC(C)c1c[c]cc2ccc(Cl)cc12 + hydrogen atom, [H] | 112.7 |
| C-H | CC(C)c1[c]ccc2ccc(Cl)cc12 + hydrogen atom, [H] | 111.5 |
| C-H | [CH2]C(C)c1cccc2ccc(Cl)cc12 + hydrogen atom, [H] | 101.5 |
| C-C | isopropyl radical, C[CH]C + Clc1ccc2ccc[c]c2c1 | 100.2 |
| C-Cl | CC(C)c1cccc2cc[c]cc12 + chlorine atom, [Cl] | 97.1 |
| C-H | C[C](C)c1cccc2ccc(Cl)cc12 + hydrogen atom, [H] | 88.9 |
| C-C | methyl radical, [CH3] + C[CH]c1cccc2ccc(Cl)cc12 | 74.9 |

CC(C)c1cccc2ccc(N)cc12

| bond | radicals formed | bond dissociation enthalpy (kcal/mol) |
| --- | --- | --- |
| C-H | CC(C)c1cccc2c[c]c(N)cc12 + hydrogen atom, [H] | 113.2 |
| C-H | CC(C)c1cc[c]c2ccc(N)cc12 + hydrogen atom, [H] | 113.0 |
| C-H | CC(C)c1cccc2[c]cc(N)cc12 + hydrogen atom, [H] | 112.8 |
| C-H | CC(C)c1c[c]cc2ccc(N)cc12 + hydrogen atom, [H] | 112.7 |
| C-H | CC(C)c1cccc2ccc(N)[c]c12 + hydrogen atom, [H] | 112.1 |
| C-H | CC(C)c1[c]ccc2ccc(N)cc12 + hydrogen atom, [H] | 111.2 |
| C-N | CC(C)c1cccc2cc[c]cc12 + amino radical, [NH2] | 104.2 |
| C-H | [CH2]C(C)c1cccc2ccc(N)cc12 + hydrogen atom, [H] | 101.8 |
| C-C | isopropyl radical, C[CH]C + Nc1ccc2ccc[c]c2c1 | 99.7 |
| C-H | C[C](C)c1cccc2ccc(N)cc12 + hydrogen atom, [H] | 89.1 |
| N-H | CC(C)c1cccc2ccc([NH])cc12 + hydrogen atom, [H] | 89.1 |
| C-C | methyl radical, [CH3] + C[CH]c1cccc2ccc(N)cc12 | 74.8 |

CC(C)c1cccc2ccc(O)cc12

| bond | radicals formed | bond dissociation enthalpy (kcal/mol) |
| --- | --- | --- |
| C-H | CC(C)c1cccc2c[c]c(O)cc12 + hydrogen atom, [H] | 113.6 |
| C-H | CC(C)c1cc[c]c2ccc(O)cc12 + hydrogen atom, [H] | 113.2 |
| C-H | CC(C)c1cccc2[c]cc(O)cc12 + hydrogen atom, [H] | 113.1 |
| C-H | CC(C)c1c[c]cc2ccc(O)cc12 + hydrogen atom, [H] | 112.8 |
| C-H | CC(C)c1cccc2ccc(O)[c]c12 + hydrogen atom, [H] | 112.3 |
| C-O | CC(C)c1cccc2cc[c]cc12 + hydroxyl radical, [OH] | 111.7 |
| C-H | CC(C)c1[c]ccc2ccc(O)cc12 + hydrogen atom, [H] | 111.4 |
| C-H | [CH2]C(C)c1cccc2ccc(O)cc12 + hydrogen atom, [H] | 101.5 |
| C-C | isopropyl radical, C[CH]C + Oc1ccc2ccc[c]c2c1 | 99.8 |
| C-H | C[C](C)c1cccc2ccc(O)cc12 + hydrogen atom, [H] | 89.2 |
| O-H | CC(C)c1cccc2ccc([O])cc12 + hydrogen atom, [H] | 84.7 |
| C-C | methyl radical, [CH3] + C[CH]c1cccc2ccc(O)cc12 | 74.9 |

CC(C)c1cccc2ccc(S)cc12

| bond | radicals formed | bond dissociation enthalpy (kcal/mol) |
| --- | --- | --- |
| C-H | CC(C)c1cc[c]c2ccc(S)cc12 + hydrogen atom, [H] | 113.3 |
| C-H | CC(C)c1cccc2c[c]c(S)cc12 + hydrogen atom, [H] | 113.0 |
| C-H | CC(C)c1cccc2[c]cc(S)cc12 + hydrogen atom, [H] | 112.9 |
| C-H | CC(C)c1c[c]cc2ccc(S)cc12 + hydrogen atom, [H] | 112.7 |
| C-H | CC(C)c1[c]ccc2ccc(S)cc12 + hydrogen atom, [H] | 111.4 |
| C-H | CC(C)c1cccc2ccc(S)[c]c12 + hydrogen atom, [H] | 111.4 |
| C-H | [CH2]C(C)c1cccc2ccc(S)cc12 + hydrogen atom, [H] | 101.5 |
| C-C | isopropyl radical, C[CH]C + Sc1ccc2ccc[c]c2c1 | 99.9 |
| C-H | C[C](C)c1cccc2ccc(S)cc12 + hydrogen atom, [H] | 88.9 |
| C-S | CC(C)c1cccc2cc[c]cc12 + sulfanyl radical, [SH] | 87.9 |
| S-H | CC(C)c1cccc2ccc([S])cc12 + hydrogen atom, [H] | 79.2 |
| C-C | methyl radical, [CH3] + C[CH]c1cccc2ccc(S)cc12 | 74.9 |

CCc1ccc2cccc(Br)c2c1

| bond | radicals formed | bond dissociation enthalpy (kcal/mol) |
| --- | --- | --- |
| C-H | CCc1ccc2cc[c]c(Br)c2c1 + hydrogen atom, [H] | 113.7 |
| C-H | CCc1ccc2[c]ccc(Br)c2c1 + hydrogen atom, [H] | 113.5 |
| C-H | CCc1ccc2c[c]cc(Br)c2c1 + hydrogen atom, [H] | 113.0 |
| C-H | CCc1c[c]c2cccc(Br)c2c1 + hydrogen atom, [H] | 113.0 |
| C-H | CCc1[c]c2c(Br)cccc2cc1 + hydrogen atom, [H] | 113.0 |
| C-H | CCc1[c]cc2cccc(Br)c2c1 + hydrogen atom, [H] | 112.7 |
| C-C | ethyl radical, [CH2]C + Brc1cccc2cc[c]cc12 | 102.9 |
| C-H | [CH2]Cc1ccc2cccc(Br)c2c1 + hydrogen atom, [H] | 101.6 |
| C-H | C[CH]c1ccc2cccc(Br)c2c1 + hydrogen atom, [H] | 86.2 |
| C-Br | CCc1ccc2ccc[c]c2c1 + bromine atom, [Br] | 82.5 |
| C-C | methyl radical, [CH3] + [CH2]c1ccc2cccc(Br)c2c1 | 76.8 |

CCc1ccc2cccc(C(=O)O)c2c1

| bond | radicals formed | bond dissociation enthalpy (kcal/mol) |
| --- | --- | --- |
| C-H | CCc1ccc2c[c]cc(C(=O)O)c2c1 + hydrogen atom, [H] | 113.3 |
| C-H | CCc1ccc2cc[c]c(C(=O)O)c2c1 + hydrogen atom, [H] | 112.9 |
| C-H | CCc1c[c]c2cccc(C(=O)O)c2c1 + hydrogen atom, [H] | 112.9 |
| C-H | CCc1ccc2[c]ccc(C(=O)O)c2c1 + hydrogen atom, [H] | 112.9 |
| C-H | CCc1[c]cc2cccc(C(=O)O)c2c1 + hydrogen atom, [H] | 112.6 |
| C-H | CCc1[c]c2c(C(=O)O)cccc2cc1 + hydrogen atom, [H] | 112.1 |
| O-H | CCc1ccc2cccc(C([O])=O)c2c1 + hydrogen atom, [H] | 108.0 |
| C-O | CCc1ccc2cccc([C]=O)c2c1 + hydroxyl radical, [OH] | 107.1 |
| C-C | CCc1ccc2ccc[c]c2c1 + O=[C]O | 104.7 |
| C-C | ethyl radical, [CH2]C + O=C(O)c1cccc2cc[c]cc12 | 102.5 |
| C-H | [CH2]Cc1ccc2cccc(C(=O)O)c2c1 + hydrogen atom, [H] | 101.6 |
| C-H | C[CH]c1ccc2cccc(C(=O)O)c2c1 + hydrogen atom, [H] | 87.6 |
| C-C | methyl radical, [CH3] + [CH2]c1ccc2cccc(C(=O)O)c2c1 | 76.6 |

CCc1ccc2cccc(C(=O)OC)c2c1

| bond | radicals formed | bond dissociation enthalpy (kcal/mol) |
| --- | --- | --- |
| C-H | CCc1ccc2c[c]cc(C(=O)OC)c2c1 + hydrogen atom, [H] | 113.1 |
| C-H | CCc1ccc2[c]ccc(C(=O)OC)c2c1 + hydrogen atom, [H] | 112.9 |
| C-H | CCc1c[c]c2cccc(C(=O)OC)c2c1 + hydrogen atom, [H] | 112.9 |
| C-H | CCc1ccc2cc[c]c(C(=O)OC)c2c1 + hydrogen atom, [H] | 112.8 |
| C-H | CCc1[c]cc2cccc(C(=O)OC)c2c1 + hydrogen atom, [H] | 112.5 |
| C-H | CCc1[c]c2c(C(=O)OC)cccc2cc1 + hydrogen atom, [H] | 112.1 |
| C-C | CCc1ccc2ccc[c]c2c1 + CO[C]=O | 105.5 |
| C-C | ethyl radical, [CH2]C + COC(=O)c1cccc2cc[c]cc12 | 102.5 |
| C-H | [CH2]Cc1ccc2cccc(C(=O)OC)c2c1 + hydrogen atom, [H] | 101.6 |
| C-H | [CH2]OC(=O)c1cccc2ccc(CC)cc12 + hydrogen atom, [H] | 99.0 |
| C-O | CCc1ccc2cccc([C]=O)c2c1 + methoxy radical, C[O] | 98.0 |
| C-H | C[CH]c1ccc2cccc(C(=O)OC)c2c1 + hydrogen atom, [H] | 86.1 |
| C-O | CCc1ccc2cccc(C([O])=O)c2c1 + methyl radical, [CH3] | 86.0 |
| C-C | methyl radical, [CH3] + [CH2]c1ccc2cccc(C(=O)OC)c2c1 | 76.6 |

CCc1ccc2cccc(C(C)=O)c2c1

| bond | radicals formed | bond dissociation enthalpy (kcal/mol) |
| --- | --- | --- |
| C-H | CCc1ccc2c[c]cc(C(C)=O)c2c1 + hydrogen atom, [H] | 113.1 |
| C-H | CCc1ccc2[c]ccc(C(C)=O)c2c1 + hydrogen atom, [H] | 112.9 |
| C-H | CCc1c[c]c2cccc(C(C)=O)c2c1 + hydrogen atom, [H] | 112.8 |
| C-H | CCc1[c]cc2cccc(C(C)=O)c2c1 + hydrogen atom, [H] | 112.5 |
| C-H | CCc1[c]c2c(C(C)=O)cccc2cc1 + hydrogen atom, [H] | 111.3 |
| C-H | CCc1ccc2cc[c]c(C(C)=O)c2c1 + hydrogen atom, [H] | 110.7 |
| C-C | ethyl radical, [CH2]C + CC(=O)c1cccc2cc[c]cc12 | 102.5 |
| C-H | [CH2]Cc1ccc2cccc(C(C)=O)c2c1 + hydrogen atom, [H] | 101.6 |
| C-H | [CH2]C(=O)c1cccc2ccc(CC)cc12 + hydrogen atom, [H] | 95.8 |
| C-C | CCc1ccc2ccc[c]c2c1 + acetyl radical, C[C]=O | 95.2 |
| C-H | C[CH]c1ccc2cccc(C(C)=O)c2c1 + hydrogen atom, [H] | 86.0 |
| C-C | CCc1ccc2cccc([C]=O)c2c1 + methyl radical, [CH3] | 82.0 |
| C-C | methyl radical, [CH3] + [CH2]c1ccc2cccc(C(C)=O)c2c1 | 76.5 |